Calculated conformers (gas phase, atoms numbered as in the SMILES, hydrogens last, ±0.4 kJ/mol)

C=C(C)/C=C\C=C\C(C)(C)C:

{"conformer": "1", "shape": "C1-C2-C4-C5 180°; C4-C5-C6-C7 180°; C6-C7-C8-C9 -121°", "energy_above_the_lowest_kj_per_mol": 0.0}
{"conformer": "2", "shape": "C1-C2-C4-C5 46°; C4-C5-C6-C7 -176°; C6-C7-C8-C9 -2°", "energy_above_the_lowest_kj_per_mol": 2.2}
{"conformer": "3", "shape": "C1-C2-C4-C5 -170°; C4-C5-C6-C7 53°; C6-C7-C8-C9 -1°", "energy_above_the_lowest_kj_per_mol": 17.3}

C=C(C)/C=C/C=C/C(C)=O:

{"conformer": "1", "shape": "C1-C2-C4-C5 180°; C4-C5-C6-C7 -180°; C6-C7-C8-C9 1°", "energy_above_the_lowest_kj_per_mol": 0.0}
{"conformer": "2", "shape": "C1-C2-C4-C5 180°; C4-C5-C6-C7 179°; C6-C7-C8-C9 178°", "energy_above_the_lowest_kj_per_mol": 1.4}
{"conformer": "3", "shape": "C1-C2-C4-C5 31°; C4-C5-C6-C7 180°; C6-C7-C8-C9 0°", "energy_above_the_lowest_kj_per_mol": 13.4}
{"conformer": "4", "shape": "C1-C2-C4-C5 180°; C4-C5-C6-C7 -23°; C6-C7-C8-C9 1°", "energy_above_the_lowest_kj_per_mol": 13.5}
{"conformer": "5", "shape": "C1-C2-C4-C5 -31°; C4-C5-C6-C7 179°; C6-C7-C8-C9 179°", "energy_above_the_lowest_kj_per_mol": 14.6}

C=C(C)/C=C/C=C\C(C)=O:

{"conformer": "1", "shape": "C1-C2-C4-C5 -180°; C4-C5-C6-C7 -179°; C6-C7-C8-C9 -178°", "energy_above_the_lowest_kj_per_mol": 0.0}
{"conformer": "2", "shape": "C1-C2-C4-C5 179°; C4-C5-C6-C7 179°; C6-C7-C8-C9 0°", "energy_above_the_lowest_kj_per_mol": 9.1}
{"conformer": "3", "shape": "C1-C2-C4-C5 -26°; C4-C5-C6-C7 -178°; C6-C7-C8-C9 -176°", "energy_above_the_lowest_kj_per_mol": 14.4}
{"conformer": "4", "shape": "C1-C2-C4-C5 -30°; C4-C5-C6-C7 -178°; C6-C7-C8-C9 0°", "energy_above_the_lowest_kj_per_mol": 22.7}
{"conformer": "5", "shape": "C1-C2-C4-C5 -179°; C4-C5-C6-C7 -41°; C6-C7-C8-C9 -36°", "energy_above_the_lowest_kj_per_mol": 25.4}

C=C(C)/C=C\C=C\C(C)=O:

{"conformer": "1", "shape": "C1-C2-C4-C5 -180°; C4-C5-C6-C7 -180°; C6-C7-C8-C9 0°", "energy_above_the_lowest_kj_per_mol": 0.0}
{"conformer": "2", "shape": "C1-C2-C4-C5 180°; C4-C5-C6-C7 -180°; C6-C7-C8-C9 -179°", "energy_above_the_lowest_kj_per_mol": 0.4}
{"conformer": "3", "shape": "C1-C2-C4-C5 -47°; C4-C5-C6-C7 175°; C6-C7-C8-C9 0°", "energy_above_the_lowest_kj_per_mol": 1.3}
{"conformer": "4", "shape": "C1-C2-C4-C5 -45°; C4-C5-C6-C7 173°; C6-C7-C8-C9 178°", "energy_above_the_lowest_kj_per_mol": 3.7}
{"conformer": "5", "shape": "C1-C2-C4-C5 -172°; C4-C5-C6-C7 50°; C6-C7-C8-C9 -2°", "energy_above_the_lowest_kj_per_mol": 19.4}

C=C(C)/C=C/C=C/C=O:

{"conformer": "1", "shape": "C1-C2-C4-C5 -180°; C4-C5-C6-C7 180°; C6-C7-C8-O9 180°", "energy_above_the_lowest_kj_per_mol": 0.0}
{"conformer": "2", "shape": "C1-C2-C4-C5 180°; C4-C5-C6-C7 -180°; C6-C7-C8-O9 1°", "energy_above_the_lowest_kj_per_mol": 7.6}
{"conformer": "3", "shape": "C1-C2-C4-C5 -180°; C4-C5-C6-C7 19°; C6-C7-C8-O9 179°", "energy_above_the_lowest_kj_per_mol": 12.9}
{"conformer": "4", "shape": "C1-C2-C4-C5 -32°; C4-C5-C6-C7 180°; C6-C7-C8-O9 180°", "energy_above_the_lowest_kj_per_mol": 13.5}
{"conformer": "5", "shape": "C1-C2-C4-C5 -31°; C4-C5-C6-C7 -179°; C6-C7-C8-O9 -1°", "energy_above_the_lowest_kj_per_mol": 20.9}

C=C(C)/C=C/C=C\C=O:

{"conformer": "1", "shape": "C1-C2-C4-C5 180°; C4-C5-C6-C7 -180°; C6-C7-C8-O9 -180°", "energy_above_the_lowest_kj_per_mol": 0.0}
{"conformer": "2", "shape": "C1-C2-C4-C5 -32°; C4-C5-C6-C7 -180°; C6-C7-C8-O9 -180°", "energy_above_the_lowest_kj_per_mol": 13.3}
{"conformer": "3", "shape": "C1-C2-C4-C5 179°; C4-C5-C6-C7 -41°; C6-C7-C8-O9 171°", "energy_above_the_lowest_kj_per_mol": 13.5}
{"conformer": "4", "shape": "C1-C2-C4-C5 -36°; C4-C5-C6-C7 -40°; C6-C7-C8-O9 170°", "energy_above_the_lowest_kj_per_mol": 26.1}